A distorted molecule: calculated positions (Å) and forces (eV/Å, ±0.009); atoms in the order of the SMILES, hydrogens last

**NC/C(CB(O)O)=N\O**

Energy above the relaxed shape: 5.91 eV

atom x y z Fx Fy Fz
N1 -0.99 0.83 -1.22 -2.03 -3.30 -0.61
C2 0.38 0.95 -1.07 3.88 1.86 -1.30
C3 0.91 0.03 0.08 -9.28 8.09 0.77
C4 0.16 0.29 1.40 7.62 -1.16 -5.14
B5 -0.98 -0.33 1.29 -13.81 -9.11 -1.09
O6 -1.02 -1.65 0.67 -2.11 2.12 1.29
O7 -2.36 -0.04 1.80 0.79 -3.00 -1.58
N8 1.96 -0.44 0.12 8.67 -6.22 -1.62
O9 2.27 -0.84 -1.36 3.49 -1.65 2.74
H10 -1.15 -0.11 -1.72 -0.07 1.71 1.20
H11 -1.32 1.49 -1.86 -0.63 1.19 -0.79
H12 0.65 2.18 -0.83 -0.52 -3.55 -0.09
H13 1.00 0.73 -2.05 -1.07 0.45 1.96
H14 0.66 -0.01 2.16 3.66 -1.77 5.22
H15 -0.07 1.18 1.40 -1.62 9.91 0.62
H16 -0.21 -2.00 0.39 1.86 -0.62 -0.54
H17 -3.04 -0.88 1.59 3.22 3.35 0.69
H18 3.03 -1.47 -1.01 -2.04 1.70 -1.71